Enthalpies of isomers, calculated (gas phase, 298.15 K, ±0.18 kcal/mol)

C6H10F2:

isomer	enthalpy above the lowest of these (kcal/mol)
F[C@@H]1CC[C@H](F)CC1	0.7
F[C@@H]1CC[C@@H](F)CC1	0.0

C5H7BrClNO:

isomer	enthalpy above the lowest of these (kcal/mol)
NC(=O)[C@]1(Br)CC[C@H]1Cl	0.4
NC(=O)[C@]1(Br)CC[C@@H]1Cl	0.0